# Calculated bond dissociation enthalpies of CCCC(=O)N(C)CC1CC1 (gas phase, 298.15 K, ±0.5 kcal/mol)

| bond | radicals formed | bond dissociation enthalpy (kcal/mol) |
| --- | --- | --- |
| C-H | CCCC(=O)N(C)CC1[CH]C1 + [H] | 108.9 |
| C-H | CCCC(=O)N(C)C[C]1CC1 + [H] | 106.3 |
| C-H | [CH2]CCC(=O)N(C)CC1CC1 + [H] | 101.4 |
| C-H | C[CH]CC(=O)N(C)CC1CC1 + [H] | 98.8 |
| C-H | CC[CH]C(=O)N(C)CC1CC1 + [H] | 94.9 |
| C-H | CCCC(=O)N(C)[CH]C1CC1 + [H] | 93.1 |
| C-C | [CH2]N(C)C(=O)CCC + [CH]1CC1 | 92.1 |
| C-H | [CH2]N(CC1CC1)C(=O)CCC + [H] | 91.6 |
| C-N | CCC[C]=O + C[N]CC1CC1 | 90.4 |
| C-C | [CH3] + [CH2]CC(=O)N(C)CC1CC1 | 89.7 |
| C-N | CCCC(=O)[N]CC1CC1 + [CH3] | 88.7 |
| C-N | CCCC(=O)[N]C + [CH2]C1CC1 | 87.2 |
| C-C | [CH2]C + [CH2]C(=O)N(C)CC1CC1 | 85.9 |
| C-C | [CH2]CC + CN([C]=O)CC1CC1 | 85.3 |